Reaction energies, calculated (gas phase, 298.15 K, ±0.5 kcal/mol)

reaction: type | reaction enthalpy (kcal/mol) | ΔG (kcal/mol) | log10 K
- CN=CBCO + water (O) ⇌ O=CBCO + methylamine (CN): reverse of the imine formation with methylamine | 14.1 | 11.9 | -8.7
- O=CBC=O + hydrogen ([H][H]) ⇌ O=CBCO: reverse of the loss of hydrogen from the alcohol | -24.4 | -15.9 | 11.7
- CNC(=O)BCC=O + water (O) ⇌ O=CCBC(=O)O + methylamine (CN): reverse of the condensation of the acid with methylamine | 6.6 | 5.9 | -4.3